Computed acidities of O=C1CCC(C(F)(F)F)CC1c1ccccc1 (gas phase, 298.15 K, ±0.6 kcal/mol)

ion formed: atom | deprotonation enthalpy (kcal/mol)
O=C1CCC(C(F)(F)F)C[C-]1c1ccccc1: C | 343.9
O=C1[CH-]CC(C(F)(F)F)CC1c1ccccc1: C | 355.0